Bond strengths, calculated (isolated molecules, 298.15 K, from a machine-learned potential, ±0.02 eV):

**CSN1CCC(C2CC2)CC1=O**

bond	radicals formed	bond dissociation enthalpy (eV)
C-S	[CH3] (methyl radical) + O=C1CC(C2CC2)CCN1[S]	2.840
N-S	C[S] + O=C1CC(C2CC2)CC[N]1	3.044
C-H	CSN1[CH]CC(C2CC2)CC1=O + [H] (hydrogen atom)	3.994
C-H	CSN1CCC(C2CC2)[CH]C1=O + [H] (hydrogen atom)	4.079
C-H	[CH2]SN1CCC(C2CC2)CC1=O + [H] (hydrogen atom)	4.126
C-H	CSN1CC[C](C2CC2)CC1=O + [H] (hydrogen atom)	4.165
C-C	CSN1CC[CH]CC1=O + [CH]1CC1	4.274
C-H	CSN1C[CH]C(C2CC2)CC1=O + [H] (hydrogen atom)	4.329
C-H	CSN1CCC([C]2CC2)CC1=O + [H] (hydrogen atom)	4.630
C-H	CSN1CCC(C2[CH]C2)CC1=O + [H] (hydrogen atom)	4.722

**CC1CCC(c2cccs2)CC1**

bond	radicals formed	bond dissociation enthalpy (eV)
C-H	CC1CC[C](c2cccs2)CC1 + [H] (hydrogen atom)	3.633
C-C	[CH3] (methyl radical) + [CH]1CCC(c2cccs2)CC1	3.880
C-H	C[C]1CCC(c2cccs2)CC1 + [H] (hydrogen atom)	4.222
C-H	CC1C[CH]C(c2cccs2)CC1 + [H] (hydrogen atom)	4.304
C-H	CC1[CH]CC(c2cccs2)CC1 + [H] (hydrogen atom)	4.327
C-H	[CH2]C1CCC(c2cccs2)CC1 + [H] (hydrogen atom)	4.425
C-C	CC1CC[CH]CC1 + [c]1cccs1	4.676
C-H	CC1CCC(c2c[c]cs2)CC1 + [H] (hydrogen atom)	4.994
C-H	CC1CCC(c2[c]ccs2)CC1 + [H] (hydrogen atom)	4.996
C-H	CC1CCC(c2cc[c]s2)CC1 + [H] (hydrogen atom)	5.091

**CP(C)CC(CO)S(C)(=O)=O**

bond	radicals formed	bond dissociation enthalpy (eV)
C-S	CP(C)C[CH]CO + C[S](=O)=O	3.074
C-S	CP(C)CC(CO)[S](=O)=O + [CH3] (methyl radical)	3.084
C-P	C[P]C + [CH2]C(CO)S(C)(=O)=O	3.149
C-P	[CH3] (methyl radical) + C[P]CC(CO)S(C)(=O)=O	3.230
C-C	CP(C)C[CH]S(C)(=O)=O + [CH2]O	3.699
C-C	[CH2]P(C)C + CS(=O)(=O)[CH]CO	3.723
C-H	CP(C)CC([CH]O)S(C)(=O)=O + [H] (hydrogen atom)	4.003
C-H	CP(C)[CH]C(CO)S(C)(=O)=O + [H] (hydrogen atom)	4.072
C-O	[CH2]C(CP(C)C)S(C)(=O)=O + [OH] (hydroxyl radical)	4.120
C-H	CP(C)C[C](CO)S(C)(=O)=O + [H] (hydrogen atom)	4.174
C-H	[CH2]P(C)CC(CO)S(C)(=O)=O + [H] (hydrogen atom)	4.230
C-H	[CH2]S(=O)(=O)C(CO)CP(C)C + [H] (hydrogen atom)	4.520
O-H	CP(C)CC(C[O])S(C)(=O)=O + [H] (hydrogen atom)	4.615

**NC(=O)CC(=O)CC(N)=O**

bond	radicals formed	bond dissociation enthalpy (eV)
C-C	N[C]=O + [CH2]C(=O)CC(N)=O	3.538
C-C	[CH2]C(N)=O + NC(=O)C[C]=O	3.571
C-H	NC(=O)[CH]C(=O)CC(N)=O + [H] (hydrogen atom)	3.980
C-N	[NH2] (amino radical) + NC(=O)CC(=O)C[C]=O	4.387
N-H	[NH]C(=O)CC(=O)CC(N)=O + [H] (hydrogen atom)	4.933

**C=Cc1cccnc1S(C)(=O)=O**

bond	radicals formed	bond dissociation enthalpy (eV)
C-S	C=Cc1cccnc1[S](=O)=O + [CH3] (methyl radical)	3.199
C-S	C=Cc1[c]nccc1 + C[S](=O)=O	3.209
C-H	C=[C]c1cccnc1S(C)(=O)=O + [H] (hydrogen atom)	4.469
C-H	[CH2]S(=O)(=O)c1ncccc1C=C + [H] (hydrogen atom)	4.558
C-H	C=Cc1cc[c]nc1S(C)(=O)=O + [H] (hydrogen atom)	4.726
C-H	[CH]=Cc1cccnc1S(C)(=O)=O + [H] (hydrogen atom)	4.807
C-H	C=Cc1[c]ccnc1S(C)(=O)=O + [H] (hydrogen atom)	4.858
C-H	C=Cc1c[c]cnc1S(C)(=O)=O + [H] (hydrogen atom)	4.931
C-C	[CH]=C (vinyl radical) + CS(=O)(=O)c1[c]cccn1	5.095

**CCCOC(=O)C(O)C(C)C**

bond	radicals formed	bond dissociation enthalpy (eV)
C-C	CCCOC(=O)[CH]O + C[CH]C (isopropyl radical)	3.261
C-H	CCCOC(=O)[C](O)C(C)C + [H] (hydrogen atom)	3.636
C-C	C[CH]C(O)C(=O)OCCC + [CH3] (methyl radical)	3.904
C-C	[CH2]C (ethyl radical) + [CH2]OC(=O)C(O)C(C)C	3.910
C-C	[CH3] (methyl radical) + [CH2]COC(=O)C(O)C(C)C	3.948
C-O	CCCOC(=O)[CH]C(C)C + [OH] (hydroxyl radical)	3.955
C-C	CCCO[C]=O + CC(C)[CH]O	3.959
C-O	[CH2]CC + CC(C)C(O)C([O])=O	4.022
C-H	CCCOC(=O)C(O)[C](C)C + [H] (hydrogen atom)	4.235
C-H	CC[CH]OC(=O)C(O)C(C)C + [H] (hydrogen atom)	4.280
C-H	C[CH]COC(=O)C(O)C(C)C + [H] (hydrogen atom)	4.301
C-H	[CH2]CCOC(=O)C(O)C(C)C + [H] (hydrogen atom)	4.422
C-O	CCC[O] + CC(C)C(O)[C]=O	4.430
C-H	[CH2]C(C)C(O)C(=O)OCCC + [H] (hydrogen atom)	4.437
O-H	CCCOC(=O)C([O])C(C)C + [H] (hydrogen atom)	4.788